Computed reaction enthalpies from bond strengths (isolated molecules, 298.15 K, bond dissociation enthalpies in kcal/mol, ±0.5 kcal/mol):

CCC1CC(C=O)CO1 + S → O=CC1COC(S)C1 + CC: ΔH 4.0 kcal/mol
  broken: C-C in CCC1CC(C=O)CO1 86.2, S-H in S 90.9
  formed: C-S in O=CC1COC(S)C1 72.1, C-H in CC 101.0

N#CCC(=O)OCCO + C → CO + CCOC(=O)CC#N: ΔH 5.8 kcal/mol
  broken: O-C in N#CCC(=O)OCCO 95.9, C-H in C 104.7
  formed: O-C in CO 91.8, C-H in CCOC(=O)CC#N 103.0

OCCC1CCCCC1 + OO → O + OCCC1CCCC(O)C1: ΔH -65.4 kcal/mol
  broken: H-C in OCCC1CCCCC1 98.9, O-O in OO 50.1
  formed: H-O in O 118.6, C-O in OCCC1CCCC(O)C1 95.8

NC=CC1CC1 + BrBr → NC=CC1CC1Br + Br: ΔH -11.2 kcal/mol
  broken: C-H in NC=CC1CC1 109.2, Br-Br in BrBr 46.0
  formed: C-Br in NC=CC1CC1Br 79.2, H-Br in Br 87.2

CC(CCCO)C(N)=O + OO → OCO + CC(CCO)C(N)=O: ΔH -55.5 kcal/mol
  broken: C-C in CC(CCCO)C(N)=O 89.3, O-O in OO 50.1
  formed: C-O in OCO 98.7, C-O in CC(CCO)C(N)=O 96.2